Computed tautomeric equilibria (isolated molecules, 298.15 K, ±1.4 kJ/mol):

tautomer A: tautomer B | ΔH (A to B) (kJ/mol) | ΔG (A to B) (kJ/mol)
N=C(N)CC=O: N=C(N)C=CO | 25.5 | 27.1
N=C(N)CC=O: NC(N)=CC=O | -28.5 | -25.1
N=C(N)C[N+](=O)[O-]: N=C(N)C=[N+]([O-])O | 22.8 | 26.3
N=C(O)CC(F)(F)F: NC(=O)CC(F)(F)F | -52.1 | -52.7
N=C(O)CC(F)(F)F: NC(O)=CC(F)(F)F | 29.4 | 29.6
N=C(O)CC1CO1: NC(O)=CC1CO1 | 28.0 | 29.8
N=C(O)CC1CO1: NC(=O)CC1CO1 | -53.3 | -53.9
N=C(O)CS: NC(O)=CS | 25.3 | 26.2
N=C(O)CS: NC(=O)CS | -49.0 | -51.1
N=C(O)CS: NC(O)C=S | 67.6 | 67.3
N=C(O)C[N+](=O)[O-]: N=C(O)C=[N+]([O-])O | 24.8 | 26.2
N=C(O)C[N+](=O)[O-]: NC(O)=C[N+](=O)[O-] | -23.1 | -20.8
N=C(O)C[N+](=O)[O-]: NC(=O)C=[N+]([O-])O | -30.6 | -30.2
N=C(O)Cc1ccco1: NC(O)=Cc1ccco1 | 18.9 | 20.7
N=C(O)Cc1ccco1: NC(=O)Cc1ccco1 | -48.3 | -49.3
N=C(S)CCCO: NC(S)=CCCO | 27.0 | 23.7
N=C(S)CCCO: NC(=S)CCCO | -36.1 | -35.3